# Computed enthalpies of isomers of C5H5N5O (gas phase, 298.15 K, machine-learned potential, ±0.9 kJ/mol)

isomer: relative enthalpy (kJ/mol)
C#C/C(=N\O)c1nnn(C)n1: 0
C#C/C(=N/O)c1nnn(C)n1: 1